Bond strengths (computed, isolated molecules, 298.15 K, ±2 kJ/mol):

**CC(=O)N1CC(O)CCC1C(N)=O**

bond: radicals formed | bond dissociation enthalpy (kJ/mol)
C-C: methyl radical, [CH3] + NC(=O)C1CCC(O)CN1[C]=O | 371.3
C-N: acetyl radical, C[C]=O + NC(=O)C1CCC(O)C[N]1 | 381.5
C-O: CC(=O)N1C[CH]CCC1C(N)=O + hydroxyl radical, [OH] | 406.3
C-C: CC(=O)N1[CH]CCC(O)C1 + N[C]=O | 353.0
C-N: CC(=O)N1CC(O)CCC1[C]=O + amino radical, [NH2] | 427.9
C-H: [CH2]C(=O)N1CC(O)CCC1C(N)=O + hydrogen atom, [H] | 415.0
C-H: CC(=O)N1[CH]C(O)CCC1C(N)=O + hydrogen atom, [H] | 392.0
C-H: CC(=O)N1C[C](O)CCC1C(N)=O + hydrogen atom, [H] | 399.9
O-H: CC(=O)N1CC([O])CCC1C(N)=O + hydrogen atom, [H] | 444.7
C-H: CC(=O)N1CC(O)[CH]CC1C(N)=O + hydrogen atom, [H] | 421.0
C-H: CC(=O)N1CC(O)C[CH]C1C(N)=O + hydrogen atom, [H] | 419.6
C-H: CC(=O)N1CC(O)CC[C]1C(N)=O + hydrogen atom, [H] | 383.1
N-H: CC(=O)N1CC(O)CCC1C([NH])=O + hydrogen atom, [H] | 480.9

**CC(=O)N1CC(OC(F)(F)F)COC1F**

C-C: methyl radical, [CH3] + O=[C]N1CC(OC(F)(F)F)COC1F | 366.7
C-N: acetyl radical, C[C]=O + FC1[N]CC(OC(F)(F)F)CO1 | 391.1
C-O: CC(=O)N1C[CH]COC1F + [O]C(F)(F)F | 413.2
C-O: CC(=O)N1CC([O])COC1F + F[C](F)F | 439.3
C-F: CC(=O)N1CC(O[C](F)F)COC1F + fluorine atom, [F] | 536.0
C-F: CC(=O)N1[CH]OCC(OC(F)(F)F)C1 + fluorine atom, [F] | 486.4
C-H: [CH2]C(=O)N1CC(OC(F)(F)F)COC1F + hydrogen atom, [H] | 416.2
C-H: CC(=O)N1[CH]C(OC(F)(F)F)COC1F + hydrogen atom, [H] | 393.1
C-H: CC(=O)N1C[C](OC(F)(F)F)COC1F + hydrogen atom, [H] | 424.4
C-H: CC(=O)N1CC(OC(F)(F)F)[CH]OC1F + hydrogen atom, [H] | 410.5
C-H: CC(=O)N1CC(OC(F)(F)F)CO[C]1F + hydrogen atom, [H] | 419.9